## Conformers, computed (gas phase, atoms numbered as in the SMILES, hydrogens last, ±0.4 kJ/mol)

### C#CC[C@H]1C(=O)NC(=O)[C@@H]1Cc1ccccc1

conformer: shape | relative energy (kJ/mol)
1: C2-C3-C4-C5 176°; C8-C10-C11-C12 -68°; C10-C11-C12-C13 82° | 0.00
2: C2-C3-C4-C5 -65°; C8-C10-C11-C12 -180°; C10-C11-C12-C13 -74° | 0.14
3: C2-C3-C4-C5 -65°; C8-C10-C11-C12 -68°; C10-C11-C12-C13 80° | 1.16

### C#CC[C@H]1C(=O)NC(=O)[C@H]1O

1: C2-C3-C4-C5 -56°; C8-C10-O11-H18 -21° | 0.00
2: C2-C3-C4-C5 170°; C8-C10-O11-H18 -61° | 5.03
3: C2-C3-C4-C5 76°; C8-C10-O11-H18 -56° | 13.95

### C#CC[C@H]1C(=O)NC(=O)[C@@H]1O

1: C2-C3-C4-C5 -64°; C8-C10-O11-H18 43° | 0.00
2: C2-C3-C4-C5 -180°; C8-C10-O11-H18 44° | 6.40
3: C2-C3-C4-C5 74°; C8-C10-O11-H18 38° | 12.08